Torsional energies of CC#CC#CCC(C)=O, calculated (gas phase, the rest relaxed at each angle, atoms numbered as in the SMILES, hydrogens last, ±0.4 kJ/mol):

C5-C6-C7-C8 angle (degrees)	relative energy (kJ/mol)
-150	8
-120	10
-90	5
-60	1
-30	0
0	1
30	0
60	1
90	5
120	10
150	8
180	6